Acidities of COC(=O)CC(O)(OC)OC, calculated (isolated molecules, 298.15 K, ±0.5 kcal/mol)

ion formed: atom | deprotonation enthalpy (kcal/mol)
- COC(=O)CC([O-])(OC)OC: O | 352.9
- COC(=O)[CH-]C(O)(OC)OC: C | 355.6